Computed reaction enthalpies from bond strengths (isolated molecules, 298.15 K, bond dissociation enthalpies in kcal/mol, from a machine-learned potential, ±0.5 kcal/mol)

C=CCNC(=O)CNC(C)=O + C → CC(C)=O + C=CCNC(=O)CN: ΔH 16.9 kcal/mol
  broken: C-N in C=CCNC(=O)CNC(C)=O 96.1, C-H in C 104.7
  formed: C-C in CC(C)=O 84.2, N-H in C=CCNC(=O)CN 99.7